## Tautomeric equilibria (calculated, gas phase, 298.15 K, ±0.5 kcal/mol)

tautomer A: tautomer B; ΔH (A to B) (kcal/mol); ΔG (A to B) (kcal/mol)
- CSN1CC(NC(C)=O)C=C1O: CSN1CC(NC(C)=O)CC1=O; -20.4; -20.8
- CSN1CC(N=C(C)O)C=C1O: CSN1CC(NC(C)=O)CC1=O; -35.3; -37.3
- C=C(O)NC1C=C(O)N(SC)C1: CSN1CC(NC(C)=O)CC1=O; -46.4; -47.5
- C=C(O)NC1CC(=O)N(SC)C1: CSN1CC(NC(C)=O)CC1=O; -24.6; -25.6
- CN=c1o[nH]nc1OC: CNc1onnc1OC; -10.7; -11.2